Computed tautomers (isolated molecules, 298.15 K, ±0.4 kcal/mol)

tautomer A,tautomer B,ΔH (A to B) (kcal/mol),ΔG (A to B) (kcal/mol),B at equilibrium (%)
C[Si](C)(C)C1C=CC=C(O)C1,C[Si](C)(C)C1CC=CC(=O)C1,-8.9,-9.4,>99
C[Si](C)(C)C1C=C(O)C=CC1,C[Si](C)(C)C1CC=CC(=O)C1,-11.7,-12.0,>99
C[Si](C)(C)C1C=CCC(O)=C1,C[Si](C)(C)C1CC=CC(=O)C1,-8.7,-8.6,>99
C[Si](C)(C)C1C=CCC(=O)C1,C[Si](C)(C)C1CC=CC(=O)C1,-0.9,-1.0,85
NC1C=CC=C(O)C1,NC1CC=CC(=O)C1,-11.4,-11.5,>99
NC1C=CCC(O)=C1,NC1CC=CC(=O)C1,-11.6,-11.5,>99
NC1C=CCC(=O)C1,NC1CC=CC(=O)C1,-3.9,-3.6,>99
NC1C=C(O)C=CC1,NC1CC=CC(=O)C1,-12.1,-12.1,>99
NCC1C=C(O)C=CC1,NCC1CC=CC(=O)C1,-12.3,-12.4,>99
NCC1C=CC=C(O)C1,NCC1CC=CC(=O)C1,-11.1,-11.3,>99
NCC1C=CCC(O)=C1,NCC1CC=CC(=O)C1,-10.4,-10.4,>99
NCC1C=CCC(=O)C1,NCC1CC=CC(=O)C1,-3.0,-2.9,>99
Nc1ccc(C2C=CC=C(O)C2)cc1,Nc1ccc(C2CC=CC(=O)C2)cc1,-10.8,-10.8,>99
Nc1ccc(C2C=CCC(=O)C2)cc1,Nc1ccc(C2CC=CC(=O)C2)cc1,-3.0,-2.7,99
Nc1ccc(C2C=CCC(O)=C2)cc1,Nc1ccc(C2CC=CC(=O)C2)cc1,-11.0,-10.9,>99
Nc1ccc(C2C=C(O)C=CC2)cc1,Nc1ccc(C2CC=CC(=O)C2)cc1,-12.4,-12.6,>99